Computed conformers (isolated molecules, atoms numbered as in the SMILES, hydrogens last, ±0.4 kJ/mol)

CC(=O)N[C@H]1CC[C@H]1N:

conformer	shape	energy above the lowest (kJ/mol)
1	C1-C2-N4-C5 178°; C2-N4-C5-C6 135°; C7-C8-N9-H20 179°	0.00
2	C1-C2-N4-C5 177°; C2-N4-C5-C6 78°; C7-C8-N9-H20 -163°; hydrogen bond N4-H···N9 2.22 Å	0.09
3	C1-C2-N4-C5 175°; C2-N4-C5-C6 81°; C7-C8-N9-H20 -46°; hydrogen bond N4-H···N9 2.21 Å	0.17
4	C1-C2-N4-C5 -179°; C2-N4-C5-C6 84°; C7-C8-N9-H20 -90°	3.50
5	C1-C2-N4-C5 -178°; C2-N4-C5-C6 -170°; C7-C8-N9-H20 170°	6.58

C[C@H]1C[C@@H](C(=O)Nc2cccc([Si](C)(C)C)n2)NCO1:

conformer	shape	energy above the lowest (kJ/mol)
1	C3-C4-C5-O6 -28°; C4-C5-N7-C8 178°; C5-N7-C8-C9 2°; C11-C12-Si13-C14 -116°; C1 on C2 equatorial; C5 on C4 equatorial	0.00
2	C3-C4-C5-O6 82°; C4-C5-N7-C8 176°; C5-N7-C8-C9 -1°; C11-C12-Si13-C14 -121°; C1 on C2 equatorial; C5 on C4 equatorial	7.71
3	C3-C4-C5-O6 -81°; C4-C5-N7-C8 -178°; C5-N7-C8-C9 2°; C11-C12-Si13-C14 2°; C1 on C2 equatorial; C5 on C4 equatorial	11.14
4	C3-C4-C5-O6 -80°; C4-C5-N7-C8 -177°; C5-N7-C8-C9 0°; C11-C12-Si13-C14 171°; C1 on C2 equatorial; C5 on C4 equatorial	15.03
5	C3-C4-C5-O6 -67°; C4-C5-N7-C8 -179°; C5-N7-C8-C9 0°; C11-C12-Si13-C14 -9°; hydrogen bond N7-H···N18 2.12 Å	18.79

O=S(=O)(N[C@H]1CCc2cnncc2NC1)[C@H]1CC[C@@H]2CSCN[C@@H]21:

conformer	shape	energy above the lowest (kJ/mol)
1	O1-S2-N4-C5 148°; S2-N4-C5-C6 76°; O1-S2-C16-C17 -68°; C18 on C19 equatorial; C16 on C24 axial; hydrogen bond N4-H···N23 2.23 Å	0.00
2	O1-S2-N4-C5 14°; S2-N4-C5-C6 159°; O1-S2-C16-C17 60°; C18 on C19 axial; C16 on C24 equatorial	5.54
3	O1-S2-N4-C5 46°; S2-N4-C5-C6 147°; O1-S2-C16-C17 63°	9.08
4	O1-S2-N4-C5 -13°; S2-N4-C5-C6 169°; O1-S2-C16-C17 -179°; C18 on C19 equatorial; C16 on C24 axial	12.93
5	O1-S2-N4-C5 137°; S2-N4-C5-C6 157°; O1-S2-C16-C17 -179°; C18 on C19 equatorial; C16 on C24 axial	12.94